## Computed isomers (isolated molecules, 298.15 K, from a machine-learned potential, ±0.2 kcal/mol)

### C6H11NO2

isomer,ΔH relative to the lowest isomer listed (kcal/mol)
CC(=O)OC/C=C\CN,0.0
CC(=O)OC/C=C/CN,0.0

### C9H17NOSi

isomer,ΔH relative to the lowest isomer listed (kcal/mol)
C[Si](C)(C)/C=C/[C@H]1C[C@H]1C(N)=O,0.0
C[Si](C)(C)/C=C/[C@H]1C[C@@H]1C(N)=O,0.1
C[Si](C)(C)/C=C\[C@H]1C[C@@H]1C(N)=O,0.2
C[Si](C)(C)/C=C\[C@H]1C[C@H]1C(N)=O,2.0